**Conformers of CSc1cocn1 (computed, gas phase, atoms numbered as in the SMILES, hydrogens last, ±0.4 kJ/mol)**

{"conformer": "1", "shape": "C1-S2-C3-C4 -133°", "delta_e_kj_per_mol": 0.00}
{"conformer": "2", "shape": "C1-S2-C3-C4 -179°", "delta_e_kj_per_mol": 3.08}